# Acidities, computed (gas phase, 298.15 K, ±0.5 kcal/mol)

## N#CC1(CCO)CCC1

ion formed,atom,deprotonation enthalpy (kcal/mol)
N#CC1(CC[O-])CCC1,O,363.8

## Cc1ccc2c(Br)c[nH]c2c1

ion formed,atom,deprotonation enthalpy (kcal/mol)
Cc1ccc2c(Br)c[n-]c2c1,N,342.0

## CCNC(=O)OCC(C)C

ion formed,atom,deprotonation enthalpy (kcal/mol)
CC[N-]C(=O)OCC(C)C,N,360.3

## NC1CCC(F)C(N)C1

ion formed,atom,deprotonation enthalpy (kcal/mol)
[NH-]C1CCC(F)C(N)C1,N,384.2
[NH-]C1CC(N)CCC1F,N,388.7

## CC(C)(C)c1cocc1C(N)=O

ion formed,atom,deprotonation enthalpy (kcal/mol)
CC(C)(C)c1cocc1C([NH-])=O,N,353.0

## COC(=O)CC(C(=O)O)C(F)F

ion formed,atom,deprotonation enthalpy (kcal/mol)
COC(=O)CC(C(=O)[O-])C(F)F,O,331.0
COC(=O)[CH-]C(C(=O)O)C(F)F,C,344.9
COC(=O)C[C-](C(=O)O)C(F)F,C,348.0